Computed bonds broken and formed (gas phase, 298.15 K, bond dissociation enthalpies in kcal/mol, from a machine-learned potential, ±0.6 kcal/mol)

C=CC=C(C=O)B(O)O + chloromethane, CCl -> CC=C(C=O)B(O)O + vinyl chloride, C=CCl; broken C-C in C=CC=C(C=O)B(O)O 116.4, C-Cl in chloromethane, CCl 83.6; formed C-C in CC=C(C=O)B(O)O 101.8, C-Cl in vinyl chloride, C=CCl 94.6; ΔH 200.0 - 196.4 = 3.6 kcal/mol

C=CC=C(C=O)C(=O)c1ccc([N+](=O)[O-])cc1 + methane, C -> CC(=O)c1ccc([N+](=O)[O-])cc1 + C=CC=CC=O; broken C-C in C=CC=C(C=O)C(=O)c1ccc([N+](=O)[O-])cc1 95.9, C-H in methane, C 104.7; formed C-C in CC(=O)c1ccc([N+](=O)[O-])cc1 85.9, C-H in C=CC=CC=O 113.4; ΔH 200.6 - 199.3 = 1.3 kcal/mol